Calculated vibrations (gas phase, harmonic)

N#CCCC#Cc1ccco1, C9H7NO:

Frequencies (harmonic, cm-1): 6, 47, 49, 112, 141, 180, 289, 363, 376, 434, 489, 524, 589, 605, 667, 756, 768, 830, 886, 901, 914, 951, 1008, 1034, 1038, 1052, 1107, 1190, 1211, 1252, 1282, 1300, 1322, 1388, 1416, 1481, 1491, 1529, 1620, 2300, 2306, 3059, 3079, 3100, 3130, 3264, 3276, 3294
Zero-point energy: 84.9 kcal/mol
Entropy at 298.15 K (vibrations below 60 cm^-1 counted as 60): 427.0 J/(mol K)
Rotational constants (GHz): 6.006, 0.334, 0.324

C#C/C=C/C(=O)Cc1ccc(C)cc1, C13H12O:

Frequencies (harmonic, cm-1): 21, 29, 35, 54, 100, 107, 127, 163, 255, 271, 308, 365, 388, 398, 413, 459, 506, 518, 596, 644, 648, 651, 684, 724, 779, 825, 843, 855, 879, 903, 945, 964, 988, 992, 1010, 1027, 1041, 1065, 1114, 1136, 1204, 1216, 1225, 1244, 1300, 1306, 1324, 1332, 1351, 1418, 1444, 1475, 1497, 1502, 1554, 1623, 1650, 1664, 1746, 2157, 3040, 3050, 3106, 3119, 3129, 3165, 3168, 3170, 3182, 3185, 3191, 3462
Zero-point energy: 130.1 kcal/mol
Entropy at 298.15 K (vibrations below 60 cm^-1 counted as 60): 498.5 J/(mol K)
Rotational constants (GHz): 1.048, 0.357, 0.303

C#C/C=C\C(=O)Cc1ccc(C)cc1, C13H12O:

Frequencies (harmonic, cm-1): 15, 28, 38, 54, 79, 131, 148, 234, 241, 288, 333, 371, 391, 412, 418, 459, 509, 516, 643, 649, 651, 671, 709, 717, 762, 791, 814, 837, 856, 876, 937, 962, 980, 989, 999, 1013, 1042, 1065, 1128, 1149, 1205, 1218, 1232, 1245, 1294, 1305, 1332, 1355, 1418, 1421, 1446, 1483, 1497, 1502, 1554, 1624, 1644, 1664, 1723, 2153, 3038, 3077, 3105, 3127, 3144, 3164, 3168, 3171, 3184, 3191, 3192, 3457
Zero-point energy: 130.4 kcal/mol
Entropy at 298.15 K (vibrations below 60 cm^-1 counted as 60): 491.8 J/(mol K)
Rotational constants (GHz): 1.097, 0.452, 0.362